Conformers (calculated, isolated molecules, atoms numbered as in the SMILES, hydrogens last, from a machine-learned potential, ±0.004 eV):

CC[C@@H]1C[C@H](NC(=O)N2CCCCCNC2)CO1:

{"conformer": "1", "shape": "C1-C2-C3-C4 57°; C4-C5-N6-C7 75°; C5-N6-C7-O8 -7°; N6-C7-N9-C10 -173°; hydrogen bond N6-H···N15 2.13 Å", "delta_e_ev": 0.000}
{"conformer": "2", "shape": "C1-C2-C3-C4 179°; C4-C5-N6-C7 73°; C5-N6-C7-O8 8°; N6-C7-N9-C10 166°; hydrogen bond N6-H···N15 2.14 Å", "delta_e_ev": 0.018}
{"conformer": "3", "shape": "C1-C2-C3-C4 -67°; C4-C5-N6-C7 75°; C5-N6-C7-O8 10°; N6-C7-N9-C10 -3°", "delta_e_ev": 0.059}
{"conformer": "4", "shape": "C1-C2-C3-C4 178°; C4-C5-N6-C7 176°; C5-N6-C7-O8 -10°; N6-C7-N9-C10 -176°", "delta_e_ev": 0.062}
{"conformer": "5", "shape": "C1-C2-C3-C4 56°; C4-C5-N6-C7 76°; C5-N6-C7-O8 11°; N6-C7-N9-C10 2°", "delta_e_ev": 0.108}

CC[C@@H]1C[C@@H](NO)C[C@@H](Nc2cnncn2)C1:

{"conformer": "1", "shape": "C1-C2-C3-C4 -63°; C4-C5-N6-O7 72°; C5-N6-O7-H28 -124°; C8-C9-N10-C11 -159°; C9-N10-C11-C12 -176°; C2 on C3 axial; N6 on C5 equatorial; N10 on C9 equatorial", "delta_e_ev": 0.000}
{"conformer": "2", "shape": "C1-C2-C3-C4 -171°; C4-C5-N6-O7 -165°; C5-N6-O7-H28 -127°; C8-C9-N10-C11 -166°; C9-N10-C11-C12 13°; C2 on C3 axial; N6 on C5 equatorial; N10 on C9 equatorial", "delta_e_ev": 0.001}
{"conformer": "3", "shape": "C1-C2-C3-C4 -61°; C4-C5-N6-O7 71°; C5-N6-O7-H28 -125°; C8-C9-N10-C11 -165°; C9-N10-C11-C12 13°; C2 on C3 axial; N6 on C5 equatorial; N10 on C9 equatorial", "delta_e_ev": 0.033}
{"conformer": "4", "shape": "C1-C2-C3-C4 -171°; C4-C5-N6-O7 -57°; C5-N6-O7-H28 -125°; C8-C9-N10-C11 -165°; C9-N10-C11-C12 13°; C2 on C3 axial; N6 on C5 equatorial; N10 on C9 equatorial", "delta_e_ev": 0.034}
{"conformer": "5", "shape": "C1-C2-C3-C4 -174°; C4-C5-N6-O7 72°; C5-N6-O7-H28 -126°; C8-C9-N10-C11 68°; C9-N10-C11-C12 -6°; C2 on C3 axial; N6 on C5 equatorial; N10 on C9 equatorial", "delta_e_ev": 0.173}